Tautomeric equilibria (calculated, gas phase, 298.15 K, machine-learned potential, ±1.9 kJ/mol)

tautomer A: tautomer B; ΔH (A to B) (kJ/mol); ΔG (A to B) (kJ/mol)
OCNNc1cccnn1: OCNN=c1cccn[nH]1; 4.6; 5.9
OCNNc1cccnn1: OCN=NC1=CC=CNN1; 119.6; 119.1